# Computed effects of one substituent (isolated molecules, 298.15 K, machine-learned potential, ±0.03 eV)

## Bond dissociation enthalpy

| substituent | molecule | product | bond dissociation enthalpy (eV) |
| --- | --- | --- | --- |
| carboxy | O=C(O)COCOCc1ccco1 | [CH2]OCC(=O)O + [O]Cc1ccco1 | 3.963 |
| 2-oxopropyl | CC(=O)CCOCOCc1ccco1 | [CH2]OCCC(C)=O + [O]Cc1ccco1 | 3.904 |
| allyl | C=CCCOCOCc1ccco1 | [CH2]OCCC=C + [O]Cc1ccco1 | 3.889 |
| vinyl | C=CCOCOCc1ccco1 | [CH2]OCC=C + [O]Cc1ccco1 | 3.905 |
| methyl | CCOCOCc1ccco1 | [CH2]OCC + [O]Cc1ccco1 | 3.862 |
| H | COCOCc1ccco1 | [CH2]OC + [O]Cc1ccco1 | 3.891 |

## Esterification with methanol with CO

| substituent | molecule | product | reaction enthalpy (eV) |
| --- | --- | --- | --- |
| carbamoyl | N#CCNC(C(N)=O)C(=O)O | COC(=O)C(NCC#N)C(N)=O + O | -0.077 |
| fluoromethyl | N#CCNC(CF)C(=O)O | COC(=O)C(CF)NCC#N + O | -0.304 |
| H | N#CCNCC(=O)O | COC(=O)CNCC#N + O | -0.226 |
| 4-cyanophenyl | N#CCNC(C(=O)O)c1ccc(C#N)cc1 | COC(=O)C(NCC#N)c1ccc(C#N)cc1 + O | -0.247 |
| aminomethyl | N#CCNC(CN)C(=O)O | COC(=O)C(CN)NCC#N + O | -0.181 |
| methylthio | CSC(NCC#N)C(=O)O | COC(=O)C(NCC#N)SC + O | -0.279 |